Molecules in contact, computed (isolated molecules, best geometry found, against the relaxed molecules far apart, machine-learned potential, ±0.004 eV)

pair,energy gained on contact (eV)
C=CC[C@@H](O)Br with CC(C)=O (acetone),0.353